**Electron affinities of radicals (calculated, gas phase, 298.15 K, from a machine-learned potential, ±1.9 kJ/mol)**

radical	anion	electron affinity (kJ/mol)
CC1CC[C](F)C1=O	CC1CC[C-](F)C1=O	165.3
C[C]1CCC(F)C1=O	C[C-]1CCC(F)C1=O	178.5
CC([O])c1c[nH]cn1	CC([O-])c1c[nH]cn1	191.3
[S]CCCS	[S-]CCCS	224.2
CNC(=O)[CH]P(C)(C)=O	CNC(=O)[CH-]P(C)(C)=O	230.4
NC(=O)c1ccc([S])o1	NC(=O)c1ccc([S-])o1	256.1
CC(O)C1=C[N]C=N1	CC(O)c1c[n-]cn1	273.0
C[N]C(=O)CP(C)(C)=O	C[N-]C(=O)CP(C)(C)=O	301.3